Bond dissociation enthalpies (computed, gas phase, 298.15 K, ±0.02 eV)

CC(=O)Nc1cc(C(C)=O)ccn1

bond: radicals formed, bond dissociation enthalpy (eV)
C-C: CC(=O)Nc1cc([C]=O)ccn1 + [CH3] (methyl radical), 3.766
C-N: C[C]=O (acetyl radical) + CC(=O)c1ccnc([NH])c1, 3.812
C-C: [CH3] (methyl radical) + CC(=O)c1ccnc(N[C]=O)c1, 3.865
C-H: [CH2]C(=O)c1ccnc(NC(C)=O)c1 + [H] (hydrogen atom), 4.174
C-C: CC(=O)Nc1c[c]ccn1 + C[C]=O (acetyl radical), 4.200
C-H: [CH2]C(=O)Nc1cc(C(C)=O)ccn1 + [H] (hydrogen atom), 4.246
N-H: CC(=O)[N]c1cc(C(C)=O)ccn1 + [H] (hydrogen atom), 4.566
C-H: CC(=O)Nc1cc(C(C)=O)c[c]n1 + [H] (hydrogen atom), 4.705
C-N: CC([NH])=O + CC(=O)c1c[c]ncc1, 4.846
C-H: CC(=O)Nc1[c]c(C(C)=O)ccn1 + [H] (hydrogen atom), 4.901
C-H: CC(=O)Nc1cc(C(C)=O)[c]cn1 + [H] (hydrogen atom), 4.997

CC(=O)Nc1cc(C(C)C)ccn1

C-C: C[CH]c1ccnc(NC(C)=O)c1 + [CH3] (methyl radical), 3.358
C-H: C[C](C)c1ccnc(NC(C)=O)c1 + [H] (hydrogen atom), 3.771
C-N: C[C]=O (acetyl radical) + CC(C)c1ccnc([NH])c1, 3.799
C-C: [CH3] (methyl radical) + CC(C)c1ccnc(N[C]=O)c1, 3.836
C-H: [CH2]C(=O)Nc1cc(C(C)C)ccn1 + [H] (hydrogen atom), 4.246
C-C: CC(=O)Nc1c[c]ccn1 + C[CH]C (isopropyl radical), 4.407
C-H: [CH2]C(C)c1ccnc(NC(C)=O)c1 + [H] (hydrogen atom), 4.416
N-H: CC(=O)[N]c1cc(C(C)C)ccn1 + [H] (hydrogen atom), 4.538
C-H: CC(=O)Nc1cc(C(C)C)c[c]n1 + [H] (hydrogen atom), 4.675
C-N: CC([NH])=O + CC(C)c1c[c]ncc1, 4.821
C-H: CC(=O)Nc1[c]c(C(C)C)ccn1 + [H] (hydrogen atom), 4.914
C-H: CC(=O)Nc1cc(C(C)C)[c]cn1 + [H] (hydrogen atom), 4.937

CC(=O)Nc1cc(C(F)(F)F)ccn1

C-N: C[C]=O (acetyl radical) + [NH]c1cc(C(F)(F)F)ccn1, 3.823
C-C: [CH3] (methyl radical) + O=[C]Nc1cc(C(F)(F)F)ccn1, 3.872
C-H: [CH2]C(=O)Nc1cc(C(F)(F)F)ccn1 + [H] (hydrogen atom), 4.250
N-H: CC(=O)[N]c1cc(C(F)(F)F)ccn1 + [H] (hydrogen atom), 4.594
C-C: CC(=O)Nc1c[c]ccn1 + F[C](F)F, 4.706
C-H: CC(=O)Nc1cc(C(F)(F)F)c[c]n1 + [H] (hydrogen atom), 4.708
C-N: CC([NH])=O + FC(F)(F)c1c[c]ncc1, 4.834
C-H: CC(=O)Nc1[c]c(C(F)(F)F)ccn1 + [H] (hydrogen atom), 5.001
C-H: CC(=O)Nc1cc(C(F)(F)F)[c]cn1 + [H] (hydrogen atom), 5.030
C-F: CC(=O)Nc1cc([C](F)F)ccn1 + [F] (fluorine atom), 5.124